# Electron affinities of radicals, computed (gas phase, 298.15 K, ±2 kJ/mol)

radical,anion,electron affinity (kJ/mol)
CC(C)(C)C[N]C(=O)C(N)C(=O)O,CC(C)(C)C[N-]C(=O)C(N)C(=O)O,361.3
CC(C)(C)CNC(=O)[C](N)C(=O)O,CC(C)(C)CNC(=O)[C-](N)C(=O)O,197.9
CC(C)(C)CNC(=O)C(N)C([O])=O,CC(C)(C)CNC(=O)C(N)C(=O)[O-],406.5